Tautomeric equilibria, calculated (gas phase, 298.15 K, ±0.5 kcal/mol)

tautomer A	tautomer B	ΔH (A to B) (kcal/mol)	ΔG (A to B) (kcal/mol)
CS(=O)(=O)C=C(O)OCS	CS(=O)(=O)CC(=O)OCS	-15.3	-15.9
O=C(O)c1cccc(C(O)=NCO)c1	O=C(O)c1cccc(C(=O)NCO)c1	-13.0	-13.2
OC(CBr)=Nc1cccc(Br)c1	O=C(CBr)Nc1cccc(Br)c1	-11.9	-12.6
OC(=CBr)Nc1cccc(Br)c1	O=C(CBr)Nc1cccc(Br)c1	-22.8	-23.2
OC(Cl)=CC(F)F	O=C(Cl)CC(F)F	-18.1	-17.7
C=C(O)OC1CCC(CN)C1	CC(=O)OC1CCC(CN)C1	-25.7	-26.4
CC=C1C=C(Br)NC=N1	CCc1cc(Br)ncn1	-20.2	-19.1
Cc1cccc(C(O)=NCC(C)C)c1	Cc1cccc(C(=O)NCC(C)C)c1	-13.5	-13.5
CCCN=C(O)C[N+](=O)[O-]	CCCNC(=O)C[N+](=O)[O-]	-14.0	-14.5
CCCN=C(O)C=[N+]([O-])O	CCCNC(=O)C[N+](=O)[O-]	-19.9	-20.3
CCCNC(O)=C[N+](=O)[O-]	CCCNC(=O)C[N+](=O)[O-]	-8.8	-9.7
CCCNC(=O)C=[N+]([O-])O	CCCNC(=O)C[N+](=O)[O-]	-7.5	-7.8